## Calculated tautomers (isolated molecules, 298.15 K, machine-learned potential, ±0.02 eV)

| tautomer A | tautomer B | ΔH (A to B) (eV) | ΔG (A to B) (eV) |
| --- | --- | --- | --- |
| O=C(O)CC1CCOC1=O | O=C1OCCC1C=C(O)O | 0.924 | 0.953 |
| O=C(O)CC1CCOC1=O | OC(O)=CC1=C(O)OCC1 | 1.935 | 1.932 |
| O=C(O)CC1CCOC1=O | O=C(O)CC1=C(O)OCC1 | 0.994 | 1.001 |
| NC(=O)c1nnns1 | N=C(O)c1nnns1 | 0.548 | 0.570 |
| COC(=O)CS(=O)(=O)NC[N+](=O)[O-] | COC(O)=CS(=O)(=O)NC[N+](=O)[O-] | 0.727 | 0.720 |
| COC(=O)CS(=O)(=O)NC[N+](=O)[O-] | COC(O)=CS(=O)(=O)NC=[N+]([O-])O | 1.372 | 1.352 |
| COC(=O)CS(=O)(=O)NC[N+](=O)[O-] | COC(=O)CS(=O)(=O)NC=[N+]([O-])O | 0.539 | 0.493 |
| O=C(O)CC(=O)c1cccc(Br)c1 | O=C(O)C=C(O)c1cccc(Br)c1 | -0.134 | -0.104 |
| O=C(O)CC(=O)c1cccc(Br)c1 | O=C(C=C(O)O)c1cccc(Br)c1 | 0.150 | 0.181 |
| CSC1CCN(NC(C)=O)C1 | CSC1CCN(N=C(C)O)C1 | 0.193 | 0.225 |
| CSC1CCN(NC(C)=O)C1 | C=C(O)NN1CCC(SC)C1 | 0.953 | 0.978 |
| O=CCNS(=O)(=O)CO | O=S(=O)(CO)NC=CO | 0.448 | 0.394 |